Isomers (calculated, isolated molecules, 298.15 K)

C12H19NOSi (±0.03 eV):

| isomer | enthalpy above the lowest of these (eV) |
| --- | --- |
| CC(=O)NCc1cccc([Si](C)(C)C)c1 | 0.000 |
| C[Si](C)(C)CC(=N)OCc1ccccc1 | 0.639 |
| C[Si](C)(C)[C@H](O)/C=C/c1ccc(N)cc1 | 1.094 |
| COc1ccc(/C=N/C[Si](C)(C)C)cc1 | 1.432 |
| C=C[C@H](N/C=C\c1ccco1)[Si](C)(C)C | 2.354 |

C7H14O2 (±0.008 eV):

| isomer | enthalpy above the lowest of these (eV) |
| --- | --- |
| COC[C@H]1CC[C@@H](O)C1 | 0.000 |
| COC[C@H]1CC[C@H](O)C1 | 0.093 |

C10H14N2O2 (±0.03 eV):

| isomer | enthalpy above the lowest of these (eV) |
| --- | --- |
| O=C(NCO)NCCc1ccccc1 | 0.000 |
| N#C[C@H]1CC[C@H]2CC[C@@H](C(=O)O)[C@@H]2N1 | 0.311 |
| CN(C)c1cccc(NCC(=O)O)c1 | 0.756 |
| CNC(=O)[C@H](N)c1ccc(OC)cc1 | 0.818 |
| CN(C)CC(=O)OCc1ccncc1 | 1.367 |
| CC(=O)N[C@H]1CC[C@@]2(C#N)OC[C@H]2C1 | 1.452 |
| O=C(Cn1cncc1CCO)C1CC1 | 1.922 |
| C=Cc1cc(NO)c(CNO)cc1C | 4.270 |